Geometry (calculated, isolated molecules, Å, at the energy minimum)

31
C7H15BN2O5S
S -0.006 1.574 -1.470
O 0.497 1.891 2.977
C -0.218 -0.019 -0.611
H 1.897 -0.205 -1.064
O -1.106 -2.658 -0.371
C -2.889 -2.358 -1.944
H 2.837 -0.271 3.006
N -1.307 -0.625 -1.347
H 1.961 2.078 -0.270
B 1.225 0.786 2.602
H 0.501 2.722 0.552
O -1.317 2.163 -1.539
O 2.417 0.553 3.247
H 1.112 3.493 -0.943
C -0.540 0.196 0.887
H 1.009 -1.715 -1.213
H -3.468 -3.061 -1.353
C 1.398 -1.096 0.855
H 0.908 2.339 3.717
H -2.526 -2.873 -2.832
H -3.518 -1.529 -2.258
H -0.963 1.173 1.109
H -1.938 0.002 -1.820
H 2.467 -1.094 1.065
N 0.722 -0.015 1.557
C -1.699 -1.913 -1.133
C 0.995 2.557 -0.401
C 1.108 -0.811 -0.622
O 0.727 1.351 -2.681
H 0.980 -2.064 1.133
H -1.269 -0.569 1.165
SMILES: CC(=O)N[C@]1(S(C)(=O)=O)CCN(B(O)O)C1

31
C8H15N3O4S
O 1.333 1.283 -1.999
H 1.564 2.475 0.232
C 0.735 -1.841 -0.604
C -0.339 -1.001 -1.276
H -0.073 -0.745 -2.298
S 0.176 1.727 -1.280
N 2.073 -1.615 -1.137
C 0.773 -1.321 0.837
H 0.506 -2.908 -0.638
H -4.046 1.642 2.016
O -1.603 2.266 1.351
C 2.969 -1.878 -0.010
C -2.309 1.427 0.822
H -2.501 -0.119 -0.466
H 3.916 -1.364 -0.154
O 0.434 0.074 0.701
H -0.020 2.952 0.522
C 2.225 -1.445 1.279
H -4.283 0.521 0.657
H 3.175 -2.949 0.029
N 0.700 2.794 -0.183
C -0.449 0.245 -0.369
H 2.149 -0.643 -1.419
C -3.808 1.445 0.975
H -4.194 2.269 0.377
H 2.567 -0.478 1.645
H 0.053 -1.796 1.506
N -1.821 0.410 0.050
H 2.341 -2.169 2.083
O -0.951 2.273 -1.962
H -1.290 -1.530 -1.289
SMILES: CC(=O)N[C@]1(S(N)(=O)=O)C[C@H]2NCC[C@H]2O1

45
C13H22ClN5O3S
H 1.001 -0.881 -2.980
H -2.375 -0.164 2.141
O -1.315 -3.335 2.035
H 1.222 4.201 2.375
S -1.753 -2.142 1.380
C 2.457 -2.656 2.689
H -1.875 0.105 -2.952
H -1.427 -2.429 -2.931
C -0.699 0.414 -1.211
H -0.769 2.581 -1.784
N 0.057 3.233 0.955
C -0.585 1.825 -1.041
H -2.430 -1.790 -1.637
H -0.778 -3.426 -0.790
H 0.327 0.644 1.799
C 1.190 3.238 1.872
N -1.988 -1.014 2.528
H -0.094 5.277 0.868
H 0.916 1.491 -3.158
H -0.146 -0.979 -4.304
H -0.138 1.406 -4.392
N 0.903 -2.096 0.926
C -0.350 -0.166 -0.014
H 2.012 -3.348 3.402
H -1.148 -0.855 3.074
N -0.037 0.840 0.878
H 1.063 2.470 2.632
C 1.357 -1.779 2.160
H -1.043 4.374 -0.355
C -0.326 -1.617 0.295
Cl 1.199 4.741 -1.031
C -1.026 -0.364 -2.445
H 1.234 -2.974 0.563
C -1.424 -1.788 -2.046
H 3.177 -2.038 3.216
N 0.614 0.910 -3.930
O -2.928 -2.131 0.570
C -0.469 -2.405 -1.025
C -0.169 2.043 0.256
H 2.136 3.077 1.349
H 0.536 -2.457 -1.451
C -0.123 4.412 0.217
H 2.957 -3.224 1.909
C 0.149 -0.378 -3.441
O 0.910 -0.848 2.830
SMILES: CC(=O)N[C@]1(S(N)(=O)=O)CC[C@H](CN)c2cc(N(C)CCl)[nH]c21